Isomers of C5H4BrF3O2 (computed, isolated molecules, 298.15 K, from a machine-learned potential, ±0.5 kcal/mol)

isomer,ΔH relative to the lowest isomer listed (kcal/mol)
O=C(CBr)C(=O)CC(F)(F)F,16.9
O=C1O[C@@H](C(F)(F)F)C[C@@H]1Br,2.5
O=C(/C=C(\O)Br)CC(F)(F)F,11.4
O=C1O[C@@H](Br)C[C@@H]1C(F)(F)F,0.0
O=C(/C=C/OC(F)(F)F)CBr,25.2